**Geometry, calculated (isolated molecules, Å, at the energy minimum)**

C1C[C@H]2[C@H](CN1)C[C@@H]1COS[C@H]12, C9H15NOS:

Rotational constants (GHz): 1.800, 0.557, 0.447

27
C9H15NOS
C -0.3702 2.5363 1.1570
C -0.0666 1.1248 1.6664
C -0.4961 0.1712 0.5663
C 0.2990 0.4945 -0.7132
C -0.0970 1.8724 -1.1959
N 0.2864 2.7962 -0.1248
C 0.1932 -0.7776 -1.5685
C 0.5325 -1.7782 -0.4620
C 0.4264 -3.2787 -0.4627
O 0.4491 -3.6697 0.9371
S 0.2148 -2.3623 2.0041
C -0.4198 -1.3638 0.6603
H -0.0155 3.2811 1.8682
H -1.4646 2.6386 1.0875
H -0.6164 0.9509 2.5930
H 0.9989 1.0190 1.8756
H -1.5470 0.4004 0.3590
H 1.3520 0.5806 -0.4265
H -1.1749 1.8961 -1.4203
H 0.4441 2.1558 -2.0991
H 0.1071 3.7493 -0.4073
H -0.8186 -0.9316 -1.9528
H 0.8935 -0.7903 -2.4026
H 1.5455 -1.5397 -0.1244
H -0.5116 -3.6278 -0.8999
H 1.2645 -3.7814 -0.9416
H -1.4087 -1.7661 0.4273

C1C[C@H]2[C@H](CN1)C[C@@H]1COS[C@@H]12, C9H15NOS:

Rotational constants (GHz): 1.693, 0.593, 0.485

27
C9H15NOS
C -2.1049 -1.7622 0.4226
C -1.2221 -1.4701 -0.7873
C -0.4048 -0.2321 -0.4840
C 0.3854 -0.3819 0.8103
C -0.5550 -0.6812 1.9582
N -1.2845 -1.9035 1.6241
C 1.1909 0.9089 0.8222
C 1.6811 1.0431 -0.6338
C 1.6686 2.4690 -1.1821
O 0.3707 2.6914 -1.7434
S 0.0784 1.3843 -2.7399
C 0.6529 0.2206 -1.4859
H -2.8391 -0.9472 0.5201
H -2.6572 -2.6901 0.2783
H -0.5600 -2.3212 -0.9659
H -1.8419 -1.3259 -1.6745
H -1.0942 0.6103 -0.3393
H 1.0665 -1.2343 0.7047
H -1.2234 0.1831 2.1044
H -0.0099 -0.8462 2.8880
H -1.8672 -2.1795 2.4018
H 0.5298 1.7461 1.0638
H 2.0156 0.9116 1.5342
H 2.6767 0.6133 -0.7395
H 2.4219 2.5981 -1.9623
H 1.8030 3.2200 -0.4052
H 1.1229 -0.6244 -1.9896

CP(C)C[C@H](F)CC(=O)O, C6H12FO2P:

Rotational constants (GHz): 1.708, 0.638, 0.544

22
C6H12FO2P
C 0.1100 2.2695 -1.6368
P 0.5773 1.3157 -0.1392
C -0.0640 2.4613 1.1421
C -0.7980 0.0787 -0.2101
C -0.7341 -1.0179 0.8324
F -0.8016 -0.4360 2.1038
C 0.5276 -1.8574 0.8084
C 0.5961 -2.7639 -0.3855
O -0.2560 -2.8904 -1.2273
O 1.7498 -3.4565 -0.4108
H 0.3139 1.6805 -2.5298
H -0.9456 2.5463 -1.6256
H 0.7110 3.1766 -1.6862
H 0.5529 3.3595 1.1531
H -0.0051 1.9883 2.1194
H -1.0996 2.7441 0.9459
H -1.7615 0.5886 -0.1329
H -0.7583 -0.3986 -1.1913
H -1.6071 -1.6639 0.7412
H 0.5616 -2.4802 1.7029
H 1.4169 -1.2271 0.8222
H 1.7140 -4.0172 -1.1961

C[Si](C)(C)[C@]1(C(=O)[C@@H]2C[C@H](F)C2)C[C@H](CO)N1, C12H22FNO2Si:

Rotational constants (GHz): 0.654, 0.265, 0.220

39
C12H22FNO2Si
C 2.3846 0.4806 2.1208
Si 0.6819 -0.0916 1.6310
C 0.6173 -1.9607 1.6791
C -0.6101 0.6408 2.7590
C 0.3368 0.5465 -0.1387
C -1.1082 0.4004 -0.5153
O -1.8403 1.3676 -0.6091
C -1.6458 -0.9896 -0.7455
C -2.4970 -1.1861 -2.0292
C -3.4227 -2.0658 -1.1939
F -4.7713 -1.9672 -1.4512
C -2.9114 -1.3773 0.0686
C 1.2874 0.0800 -1.2794
C 1.3923 1.5695 -1.6562
C 2.7694 2.1525 -1.8770
O 3.5939 1.9323 -0.7526
N 0.8236 1.9442 -0.3308
H 3.1446 0.1814 1.3981
H 2.6549 0.0540 3.0885
H 2.4119 1.5663 2.2130
H -0.3932 -2.3468 1.5458
H 1.2557 -2.4029 0.9120
H 0.9784 -2.3130 2.6471
H -1.6112 0.2878 2.5064
H -0.6141 1.7293 2.6846
H -0.4145 0.3768 3.7994
H -0.8626 -1.7403 -0.6610
H -2.0215 -1.6099 -2.9093
H -2.9981 -0.2492 -2.2679
H -3.1546 -3.1210 -1.2354
H -3.4975 -0.4795 0.2602
H -2.7912 -1.9645 0.9754
H 2.2322 -0.3199 -0.9156
H 0.8644 -0.5883 -2.0266
H 0.7294 1.8257 -2.4876
H 3.2490 1.6773 -2.7331
H 2.6786 3.2235 -2.0892
H 3.0375 2.1477 0.0060
H 0.0413 2.5897 -0.3903

C[Si](C)(C)[C@]1(C(=O)[C@@H]2C[C@@H](F)C2)C[C@H](CO)N1, C12H22FNO2Si:

Rotational constants (GHz): 0.632, 0.277, 0.233

39
C12H22FNO2Si
C -0.4394 0.1120 2.8532
Si 0.4267 0.9416 1.4242
C 2.2263 0.4390 1.3520
C 0.3098 2.7940 1.5707
C -0.4821 0.4212 -0.1767
C -0.7001 -1.0610 -0.2389
O -1.8105 -1.5453 -0.1117
C 0.5012 -1.9507 -0.4314
C 0.3509 -3.0759 -1.4912
C 1.0139 -4.0444 -0.5109
F 2.3861 -4.0826 -0.7303
C 0.6922 -3.0740 0.6269
C 0.0427 0.9869 -1.5287
C -1.4206 1.3754 -1.8118
C -1.7041 2.7838 -2.2822
O -1.1683 3.7306 -1.3826
N -1.7509 1.1823 -0.3715
H -0.0319 0.4476 3.8079
H -1.5052 0.3455 2.8427
H -0.3376 -0.9737 2.8083
H 2.7655 0.8937 2.1851
H 2.6993 0.7838 0.4306
H 2.3649 -0.6398 1.4204
H -0.7238 3.1044 1.7236
H 0.6904 3.3017 0.6837
H 0.8935 3.1342 2.4282
H 1.4110 -1.3738 -0.5798
H -0.7008 -3.3191 -1.6319
H 0.8505 -2.9445 -2.4473
H 0.6671 -5.0727 -0.4537
H 1.4658 -2.9439 1.3797
H -0.2626 -3.3168 1.0909
H 0.5042 0.2750 -2.2098
H 0.6848 1.8579 -1.4115
H -1.9167 0.6474 -2.4599
H -1.2432 2.9590 -3.2545
H -2.7861 2.9181 -2.3892
H -1.4081 3.4017 -0.5076
H -2.5548 0.5813 -0.2152

C[Si](C)(C)[C@]1(C(=O)[C@@H]2C[C@@H](F)C2)C[C@@H](CO)N1, C12H22FNO2Si:

Rotational constants (GHz): 0.533, 0.324, 0.235

39
C12H22FNO2Si
C 1.2166 -2.6136 0.3714
Si 1.0415 -1.4735 -1.0986
C 2.7293 -1.0367 -1.7732
C -0.0216 -2.2387 -2.4183
C 0.2230 0.1426 -0.5024
C -1.0736 -0.1981 0.1735
O -2.0614 -0.4632 -0.4877
C -1.1019 -0.2108 1.6793
C -2.2012 -1.1321 2.2633
C -3.1269 0.0816 2.3198
F -3.8826 0.2120 3.4681
C -1.9163 1.0116 2.2181
C 0.1211 1.2261 -1.6073
C 1.2565 1.9642 -0.8768
C 1.0196 3.4074 -0.4843
O -0.1240 3.5201 0.3351
N 1.1086 1.0545 0.2967
H 1.7927 -2.1527 1.1760
H 0.2401 -2.8877 0.7749
H 1.7276 -3.5345 0.0867
H 2.6587 -0.3533 -2.6203
H 3.3713 -0.5776 -1.0195
H 3.2320 -1.9406 -2.1213
H -0.0854 -1.5924 -3.2944
H -1.0354 -2.3988 -2.0520
H 0.3893 -3.1978 -2.7376
H -0.0997 -0.3112 2.0856
H -2.5199 -1.9785 1.6615
H -1.9382 -1.4484 3.2711
H -3.7935 0.1473 1.4646
H -2.0046 1.8908 1.5843
H -1.5699 1.2920 3.2107
H 0.3331 0.9144 -2.6275
H -0.8288 1.7555 -1.5800
H 2.2184 1.8605 -1.3834
H 0.8497 4.0170 -1.3716
H 1.9053 3.7947 0.0318
H -0.0300 2.8066 0.9790
H 1.9809 0.6409 0.6048